Tautomeric equilibria (calculated, gas phase, 298.15 K, ±0.7 kcal/mol)

tautomer A,tautomer B,ΔH (A to B) (kcal/mol),ΔG (A to B) (kcal/mol),B at equilibrium (%)
CC(=O)OCN=C(O)OCC(F)(F)F,CC(=O)OCNC(=O)OCC(F)(F)F,-17.9,-18.7,>99
C=C(O)OCNC(=O)OCC(F)(F)F,CC(=O)OCNC(=O)OCC(F)(F)F,-27.5,-28.6,>99
C=C(O)OCN=C(O)OCC(F)(F)F,CC(=O)OCNC(=O)OCC(F)(F)F,-46.9,-47.8,>99
C=C(O)Oc1cccc(C=CCC(=O)OC)c1,COC(=O)CC=Cc1cccc(OC(C)=O)c1,-24.7,-24.2,>99
C=C(O)Oc1cccc(C=CC=C(O)OC)c1,COC(=O)CC=Cc1cccc(OC(C)=O)c1,-46.9,-46.7,>99
COC(O)=CC=Cc1cccc(OC(C)=O)c1,COC(=O)CC=Cc1cccc(OC(C)=O)c1,-19.4,-18.6,>99
CC(C)C(C=[N+]([O-])O)CCCc1ccccc1,CC(C)C(CCCc1ccccc1)C[N+](=O)[O-],-10.6,-10.1,>99
CSCNC=CC(C)=O,CSCN=CCC(C)=O,8.2,7.8,<1
CSCN=CC=C(C)O,CSCN=CCC(C)=O,3.7,2.4,2
C=C(O)CC=NCSC,CSCN=CCC(C)=O,-9.9,-10.9,>99
C=C(O)C=CNCSC,CSCN=CCC(C)=O,-10.3,-11.1,>99
CC(=O)OCN=C(O)c1cccc(C(=N)O)c1,CC(=O)OCNC(=O)c1cccc(C(N)=O)c1,-26.0,-27.0,>99
CC(=O)OCN=C(O)c1cccc(C(N)=O)c1,CC(=O)OCNC(=O)c1cccc(C(N)=O)c1,-12.1,-12.9,>99
CC(=O)OCNC(=O)c1cccc(C(=N)O)c1,CC(=O)OCNC(=O)c1cccc(C(N)=O)c1,-11.8,-12.2,>99
C=C(O)OCN=C(O)c1cccc(C(N)=O)c1,CC(=O)OCNC(=O)c1cccc(C(N)=O)c1,-39.6,-40.5,>99
C=CC(S)c1nnc(C(O)=C2CCOC2)o1,C=CC(S)c1nnc(C(=O)C2CCOC2)o1,-4.2,-4.2,>99